# Calculated conformers (gas phase, atoms numbered as in the SMILES, hydrogens last, machine-learned potential, ±0.4 kJ/mol)

## COc1cccc2cc(SC)[nH]c12

conformer,shape,energy above the lowest (kJ/mol)
1,C1-O2-C3-C4 0°; C8-C9-S10-C11 -97°,0.0
2,C1-O2-C3-C4 0°; C8-C9-S10-C11 1°,2.4
3,C1-O2-C3-C4 1°; C8-C9-S10-C11 41°,3.9

## CS(=O)(=O)c1cc2cccc(C(N)=O)c2[nH]1

conformer,shape,energy above the lowest (kJ/mol)
1,C1-S2-C5-C6 88°; C10-C11-C12-N13 9°; C11-C12-N13-H24 172°; hydrogen bond N16-H···O14 2.13 Å,0.0
2,C1-S2-C5-C6 -85°; C10-C11-C12-N13 -152°; C11-C12-N13-H24 170°,15.9
3,C1-S2-C5-C6 -85°; C10-C11-C12-N13 156°; C11-C12-N13-H24 -171°,17.4

## CS(=O)(=O)c1cc2cccc(C=O)c2[nH]1

conformer,shape,energy above the lowest (kJ/mol)
1,C1-S2-C5-C6 -90°; C10-C11-C12-O13 -180°; hydrogen bond N15-H···O13 2.26 Å,0.0
2,C1-S2-C5-C6 -84°; C10-C11-C12-O13 1°,23.8